**Isomers, computed (gas phase, 298.15 K, ±0.4 kcal/mol)**

C7H10F2

isomer                      ΔH relative to the lowest isomer listed (kcal/mol)
FC[C@@H]1CCC=C[C@H]1F       0.0
C=C(C)/C(C)=C/C(F)F         8.7
CCC1=C[C@@H](C(F)F)C1       17.1
C[C@@H]1C[C@@H]1/C=C/C(F)F  19.0
CC(C)CC#CC(F)F              27.4
FC/C=C(/CF)C1CC1            31.4

C12H24F2N4O5

isomer                                                         ΔH relative to the lowest isomer listed (kcal/mol)
CCO[C@@H]1[C@@H](C[C@H](O)OCC)[C@@H](NOC(N)=O)[C@@]1(NN)C(F)F  0.0
CCO[C@@H](O)C[C@H]1[C@H](NOC(N)=O)[C@](NN)(C(F)F)[C@H]1OCC     3.3
CCO[C@@H](O)C[C@@H]1[C@H](NOC(N)=O)[C@](NN)(C(F)F)[C@H]1OCC    3.7
CCO[C@@H](O)C[C@H]1[C@H](NOC(N)=O)[C@@](NN)(C(F)F)[C@H]1OCC    5.7